Isomers of C8H12O2 (calculated, gas phase, 298.15 K, ±0.2 kcal/mol)

isomer: relative enthalpy (kcal/mol)
- C=C(/C=C\CCO)[C@H]1CO1: 2.6
- C=C(/C=C/CCO)[C@H]1CO1: 0.0